## Bond dissociation enthalpy by substituent, computed (isolated molecules, 298.15 K, ±0.5 kcal/mol)

{"substituent": "carbamoyl", "molecule": "CC(=O)OCC(=O)Nc1cccc(C(N)=O)c1", "product": "CC(=O)OCC(=O)Nc1cc[c]c(C(N)=O)c1 + [H]", "bond_dissociation_enthalpy_kcal_per_mol": 112.0}
{"substituent": "vinyl", "molecule": "C=Cc1cccc(NC(=O)COC(C)=O)c1", "product": "C=Cc1[c]ccc(NC(=O)COC(C)=O)c1 + [H]", "bond_dissociation_enthalpy_kcal_per_mol": 113.6}
{"substituent": "methoxycarbonyl", "molecule": "COC(=O)c1cccc(NC(=O)COC(C)=O)c1", "product": "COC(=O)c1[c]ccc(NC(=O)COC(C)=O)c1 + [H]", "bond_dissociation_enthalpy_kcal_per_mol": 114.4}
{"substituent": "bromo", "molecule": "CC(=O)OCC(=O)Nc1cccc(Br)c1", "product": "CC(=O)OCC(=O)Nc1cc[c]c(Br)c1 + [H]", "bond_dissociation_enthalpy_kcal_per_mol": 114.7}
{"substituent": "cyano", "molecule": "CC(=O)OCC(=O)Nc1cccc(C#N)c1", "product": "CC(=O)OCC(=O)Nc1cc[c]c(C#N)c1 + [H]", "bond_dissociation_enthalpy_kcal_per_mol": 115.2}

{"substituent": "methoxy", "molecule": "COc1ccc(N)s1", "product": "COc1c[c]c(N)s1 + [H]", "bond_dissociation_enthalpy_kcal_per_mol": 115.3}
{"substituent": "amino", "molecule": "Nc1ccc(N)s1", "product": "Nc1[c]cc(N)s1 + [H]", "bond_dissociation_enthalpy_kcal_per_mol": 115.4}
{"substituent": "aminomethyl", "molecule": "NCc1ccc(N)s1", "product": "NCc1c[c]c(N)s1 + [H]", "bond_dissociation_enthalpy_kcal_per_mol": 115.8}
{"substituent": "benzyl", "molecule": "Nc1ccc(Cc2ccccc2)s1", "product": "Nc1[c]cc(Cc2ccccc2)s1 + [H]", "bond_dissociation_enthalpy_kcal_per_mol": 115.9}
{"substituent": "methoxycarbonyl", "molecule": "COC(=O)c1ccc(N)s1", "product": "COC(=O)c1c[c]c(N)s1 + [H]", "bond_dissociation_enthalpy_kcal_per_mol": 116.4}